Isomers (computed, gas phase, 298.15 K):

C5H10F3NO2 (±0.5 kcal/mol):

{"isomer": "N[C@H](CCCO)OC(F)(F)F", "delta_h_relative_to_the_lowest_isomer_listed_kcal_per_mol": 0.0}
{"isomer": "NC[C@H](CCO)OC(F)(F)F", "delta_h_relative_to_the_lowest_isomer_listed_kcal_per_mol": 5.9}
{"isomer": "COCC[C@H](N)OC(F)(F)F", "delta_h_relative_to_the_lowest_isomer_listed_kcal_per_mol": 9.8}
{"isomer": "COCC[C@](N)(O)C(F)(F)F", "delta_h_relative_to_the_lowest_isomer_listed_kcal_per_mol": 9.9}
{"isomer": "CO[C@H](CN)COC(F)(F)F", "delta_h_relative_to_the_lowest_isomer_listed_kcal_per_mol": 18.0}
{"isomer": "C[N+](C)([O-])CCOC(F)(F)F", "delta_h_relative_to_the_lowest_isomer_listed_kcal_per_mol": 60.9}

C11H13N3S (±0.2 kcal/mol):

{"isomer": "CC(C)/C(=C/c1ncn[nH]1)c1cccs1", "delta_h_relative_to_the_lowest_isomer_listed_kcal_per_mol": 0.0}
{"isomer": "CC(C)/C(=C\\c1ncn[nH]1)c1cccs1", "delta_h_relative_to_the_lowest_isomer_listed_kcal_per_mol": 2.3}

C9H14O3 (±0.2 kcal/mol):

{"isomer": "COC(=O)[C@@H]1CC[C@@H](C=O)CC1", "delta_h_relative_to_the_lowest_isomer_listed_kcal_per_mol": 0.0}
{"isomer": "COC(=O)[C@@H]1CC[C@H](C=O)CC1", "delta_h_relative_to_the_lowest_isomer_listed_kcal_per_mol": 0.4}

C8H11ClO3 (±0.2 kcal/mol):

{"isomer": "C=C[C@H](OC/C=C/CCl)C(=O)O", "delta_h_relative_to_the_lowest_isomer_listed_kcal_per_mol": 0.0}
{"isomer": "C=C[C@H](OC/C=C\\CCl)C(=O)O", "delta_h_relative_to_the_lowest_isomer_listed_kcal_per_mol": 0.9}

C16H19ClN6 (±0.3 kcal/mol):

{"isomer": "CC(C)c1[nH]nc(/C(Cl)=N/c2cc(C(C)(C)C#N)ccn2)c1N", "delta_h_relative_to_the_lowest_isomer_listed_kcal_per_mol": 0.0}
{"isomer": "CC(C)c1[nH]nc(/C(Cl)=N\\c2cc(C(C)(C)C#N)ccn2)c1N", "delta_h_relative_to_the_lowest_isomer_listed_kcal_per_mol": 4.2}

C11H19NS (±0.2 kcal/mol):

{"isomer": "C1C[C@]23CCSCC[C@@H]2CC[C@@H]3N1", "delta_h_relative_to_the_lowest_isomer_listed_kcal_per_mol": 0.0}
{"isomer": "C1C[C@]23CCSCC[C@H]2CC[C@@H]3N1", "delta_h_relative_to_the_lowest_isomer_listed_kcal_per_mol": 3.1}
{"isomer": "C1C[C@]23CCSCC[C@H]2CC[C@H]3N1", "delta_h_relative_to_the_lowest_isomer_listed_kcal_per_mol": 15.4}
{"isomer": "C1C[C@]23CCSCC[C@@H]2CC[C@H]3N1", "delta_h_relative_to_the_lowest_isomer_listed_kcal_per_mol": 21.8}